Calculated isomers (gas phase, 298.15 K, ±1.5 kJ/mol)

C6H11FO2S

isomer	relative enthalpy (kJ/mol)
CSC[C@H](CF)OC(C)=O	0
CS(=O)(=O)[C@H]1CC[C@H](F)C1	25
O=C(CCCO)SCCF	28
CC(=O)C[C@H](F)C[S@@](C)=O	80
OCCCOC(=S)CCF	82
OCCCC(=S)OCCF	87

C14H18F3N

isomer	relative enthalpy (kJ/mol)
C/N=C(\Cc1ccc(C(F)(F)F)cc1)C(C)(C)C	0
C/N=C(/Cc1ccc(C(F)(F)F)cc1)C(C)(C)C	21